**Deprotonation enthalpies of CC(C)CC=NCC(N)=O, computed (gas phase, 298.15 K, ±2 kJ/mol)**

ion formed: atom | deprotonation enthalpy (kJ/mol)
CC(C)CC=NCC([NH-])=O: N | 1503
CC(C)CC=N[CH-]C(N)=O: C | 1508